Reaction enthalpies from bond strengths (computed, isolated molecules, 298.15 K, bond dissociation enthalpies in kJ/mol, ±3 kJ/mol)

C#CCSCC(N)=O + OO -> NO + C#CCSCC(=O)O: ΔH -93.2 kJ/mol
  broken: N-C in C#CCSCC(N)=O 414.7, O-O in OO 209.5
  formed: N-O in NO 265.9, C-O in C#CCSCC(=O)O 451.5

CC(=O)c1nc(Cc2ncno2)nc(C(Cl)C(F)(F)F)c1N(C)C + O -> Oc1ncno1 + CC(=O)c1nc(C)nc(C(Cl)C(F)(F)F)c1N(C)C: ΔH 26.0 kJ/mol
  broken: C-C in CC(=O)c1nc(Cc2ncno2)nc(C(Cl)C(F)(F)F)c1N(C)C 428.7, O-H in O 496.4
  formed: C-O in Oc1ncno1 514.3, C-H in CC(=O)c1nc(C)nc(C(Cl)C(F)(F)F)c1N(C)C 384.8